# Tautomers (computed, gas phase, 298.15 K, ±0.018 to 0.04 eV)

| tautomer A | tautomer B | ΔH (A to B) (eV) | ΔG (A to B) (eV) |
| --- | --- | --- | --- |
| CSCC(C)(C#CC1=CSC(=N)C1C(=O)O)CB(O)OCCO | CSCC(C)(C#Cc1csc(N)c1C(=O)O)CB(O)OCCO | -0.662 | -0.703 |
| C=CC=CC(O)=CCO | C=CC=CC(=O)CCO | -0.398 | -0.390 |
| O=[N+]([O-])C1N=NC=C1C#Cc1ccccc1 | O=[N+]([O-])c1n[nH]cc1C#Cc1ccccc1 | -1.179 | -1.159 |
| [O-][N+](O)=C1N=NC=C1C#Cc1ccccc1 | O=[N+]([O-])c1n[nH]cc1C#Cc1ccccc1 | -0.985 | -0.997 |
| O=[N+]([O-])c1[nH]ncc1C#Cc1ccccc1 | O=[N+]([O-])c1n[nH]cc1C#Cc1ccccc1 | 0.047 | 0.043 |
| OC(C=S)OCc1ccc(Cl)cc1 | O=C(CS)OCc1ccc(Cl)cc1 | -1.170 | -1.188 |
| OC(=CS)OCc1ccc(Cl)cc1 | O=C(CS)OCc1ccc(Cl)cc1 | -0.900 | -0.920 |